## Computed deprotonation enthalpies of CCCC(Br)OC(C)=O (gas phase, 298.15 K, from a machine-learned potential, ±2 kJ/mol)

ion formed: atom | deprotonation enthalpy (kJ/mol)
[CH2-]C(=O)OC(Br)CCC: C | 1499